Proton affinities (computed, isolated molecules, 298.15 K, ±2 kJ/mol)

C=CCC1C=CC=CC1=O

| ion formed | atom | proton affinity (kJ/mol) |
| --- | --- | --- |
| C=CCC1C=CC=CC1=[OH+] | O | 897 |

N#CC(O)(CN)OC(F)(F)F

| ion formed | atom | proton affinity (kJ/mol) |
| --- | --- | --- |
| N#CC(O)(C[NH3+])OC(F)(F)F | N | 849 |
| [NH+]#CC(O)(CN)OC(F)(F)F | N | 767 |

C=CCOCC=CCOC

| ion formed | atom | proton affinity (kJ/mol) |
| --- | --- | --- |
| C=CCOCC=CC[OH+]C | O | 906 |
| C=CC[OH+]CC=CCOC | O | 905 |

COC(=O)CCCc1ccccc1

| ion formed | atom | proton affinity (kJ/mol) |
| --- | --- | --- |
| COC(=[OH+])CCCc1ccccc1 | O | 873 |
| C[OH+]C(=O)CCCc1ccccc1 | O | 807 |